Calculated enthalpies of homolysis (gas phase, 298.15 K, machine-learned potential, ±1.9 kJ/mol):

Clc1cnc(Cl)nc1

bond	radicals formed	enthalpy of homolysis (kJ/mol)
C-Cl	Clc1cn[c]nc1 + [Cl]	391.6
C-Cl	[Cl] + Clc1nc[c]cn1	405.6
C-H	Clc1[c]nc(Cl)nc1 + [H]	455.1

CC(=O)NC(C)Cl

bond	radicals formed	enthalpy of homolysis (kJ/mol)
C-Cl	C[CH]NC(C)=O + [Cl]	333.2
C-C	CC(=O)N[CH]Cl + [CH3]	363.6
C-C	[CH3] + CC(Cl)N[C]=O	373.8
C-N	CC([NH])=O + C[CH]Cl	395.9
C-H	C[C](Cl)NC(C)=O + [H]	401.3
C-N	C[C]=O + CC([NH])Cl	401.4
C-H	[CH2]C(=O)NC(C)Cl + [H]	411.1
C-H	[CH2]C(Cl)NC(C)=O + [H]	427.9
N-H	CC(=O)[N]C(C)Cl + [H]	453.9

C=Cc1cccs1

bond	radicals formed	enthalpy of homolysis (kJ/mol)
C-H	C=[C]c1cccs1 + [H]	427.2
C-H	[CH]=Cc1cccs1 + [H]	467.3
C-H	C=Cc1c[c]cs1 + [H]	483.3
C-H	C=Cc1[c]ccs1 + [H]	483.7
C-H	C=Cc1cc[c]s1 + [H]	491.8
C-C	[CH]=C + [c]1cccs1	510.2

c1ccc2ccccc2c1

bond	radicals formed	enthalpy of homolysis (kJ/mol)
C-H	[c]1ccc2ccccc2c1 + [H]	471.8
C-H	[c]1cccc2ccccc12 + [H]	472.9

NCOC(=O)C(N)c1ccccc1

bond	radicals formed	enthalpy of homolysis (kJ/mol)
C-N	NCOC(=O)[CH]c1ccccc1 + [NH2]	293.9
C-C	NCO[C]=O + N[CH]c1ccccc1	309.0
C-H	NCOC(=O)[C](N)c1ccccc1 + [H]	319.2
C-C	N[CH]C(=O)OCN + [c]1ccccc1	345.0
C-O	[CH2]N + NC(C([O])=O)c1ccccc1	372.6
C-N	[NH2] + [CH2]OC(=O)C(N)c1ccccc1	386.5
C-H	N[CH]OC(=O)C(N)c1ccccc1 + [H]	417.8
C-O	NC[O] + NC([C]=O)c1ccccc1	422.3
N-H	[NH]C(C(=O)OCN)c1ccccc1 + [H]	423.6
N-H	[NH]COC(=O)C(N)c1ccccc1 + [H]	440.4
C-H	NCOC(=O)C(N)c1c[c]ccc1 + [H]	471.3
C-H	NCOC(=O)C(N)c1cc[c]cc1 + [H]	471.6
C-H	NCOC(=O)C(N)c1[c]cccc1 + [H]	478.1